**Calculated bond dissociation enthalpies of CC#CCON=O (isolated molecules, 298.15 K, from a machine-learned potential, ±0.019 eV)**

bond,radicals formed,bond dissociation enthalpy (eV)
C-C,methyl radical ([CH3]) + [C]#CCON=O,5.495
C-C,[C]#CC + [CH2]ON=O,5.178
C-H,[CH2]C#CCON=O + hydrogen atom ([H]),3.968
C-H,CC#C[CH]ON=O + hydrogen atom ([H]),3.740
C-O,[CH2]C#CC + [O]N=O,1.974
N-O,CC#CC[O] + [N]=O,1.800